Bonds broken and formed (calculated, isolated molecules, 298.15 K, bond dissociation enthalpies in kcal/mol, machine-learned potential, ±0.5 kcal/mol)

NC1CCC(O)CC1 + chloromethane, CCl -> methane, C + NC1CCC(O)C(Cl)C1: ΔH -8.8 kcal/mol
  broken: H-C in NC1CCC(O)CC1 99.9, C-Cl in chloromethane, CCl 83.6
  formed: H-C in methane, C 104.7, C-Cl in NC1CCC(O)C(Cl)C1 87.6

CC(=O)Oc1cc(Cl)c(C(N)=O)o1 + hydrogen sulfide, S -> CC(=O)Oc1cc(Cl)c(S)o1 + formamide, NC=O: ΔH 11.9 kcal/mol
  broken: C-C in CC(=O)Oc1cc(Cl)c(C(N)=O)o1 111.1, S-H in hydrogen sulfide, S 90.9
  formed: C-S in CC(=O)Oc1cc(Cl)c(S)o1 96.3, C-H in formamide, NC=O 93.8

CC(=O)CC(=O)N(C)CC1CC1 + ammonia, N -> CC(=O)CC(=O)N(C)CN + cyclopropane, C1CC1: ΔH 8.1 kcal/mol
  broken: C-C in CC(=O)CC(=O)N(C)CC1CC1 92.1, N-H in ammonia, N 107.2
  formed: C-N in CC(=O)CC(=O)N(C)CN 82.5, C-H in cyclopropane, C1CC1 108.7

[C-]#[N+]CCOC + hydrogen peroxide, OO -> COCO + [C-]#[N+]CO: ΔH -55.0 kcal/mol
  broken: C-C in [C-]#[N+]CCOC 81.2, O-O in hydrogen peroxide, OO 50.1
  formed: C-O in COCO 97.7, C-O in [C-]#[N+]CO 88.6